**Reaction energies, computed (gas phase, 298.15 K, ±3 kJ/mol)**

reaction: type | heat of reaction (kJ/mol) | ΔG (kJ/mol)
- CC(=O)c1ncc(C)o1 + C -> CC=O + Cc1cnc(C)o1: exchange of groups with methane | 25 | 16
- CC(=O)c1ncc(C)o1 + C#N -> Cc1cnc(C(C)(O)C#N)o1: addition of hydrogen cyanide to the carbonyl group | -38 | 11
- CC(=O)c1ncc(C)o1 + CO -> COC(C)(O)c1ncc(C)o1: addition of methanol to the carbonyl group | -39 | 18
- CC(=O)c1ncn[nH]1 + C#N -> CC(O)(C#N)c1ncn[nH]1: addition of hydrogen cyanide to the carbonyl group | -25 | 23
- CC(=O)c1ncn[nH]1 + ClCl -> O=C(CCl)c1ncn[nH]1 + Cl: chlorination of a saturated carbon | -97 | -94
- CC(=O)c1ncn[nH]1 + C -> CC=O + Cc1ncn[nH]1: exchange of groups with methane | 38 | 27
- CC(=O)c1ncn[nH]1 + [H][H] -> CC(O)c1ncn[nH]1: hydrogenation of the C=O bond | -56 | -19
- CC(=O)c1ncno1 + [H][H] -> CC(O)c1ncno1: hydrogenation of the C=O bond | -77 | -39
- CC(=O)c1ncno1 + O[N+](=O)[O-] -> CC(=O)c1nc([N+](=O)[O-])no1 + O: nitration of the aromatic ring with nitric acid | -69 | -64
- CC(=O)c1ncno1 + O -> CC(O)(O)c1ncno1: hydration of the carbonyl group | -28 | 22
- CC(=O)c1ncno1 + C#N -> CC(O)(C#N)c1ncno1: addition of hydrogen cyanide to the carbonyl group | -41 | 7